Conformers (calculated, isolated molecules, atoms numbered as in the SMILES, hydrogens last, from a machine-learned potential, ±0.4 kJ/mol):

**CC(C)[C@H]1CCC[C@H]1C#N**

conformer,shape,energy above the lowest (kJ/mol)
1,C1-C2-C4-C5 61°,0.0
2,C1-C2-C4-C5 -60°,8.6
3,C1-C2-C4-C5 -176°,13.0
4,C1-C2-C4-C5 -56°,13.4
5,C1-C2-C4-C5 163°,19.5

**CC(C)[C@H]1CCC[C@H]1C(C)(C)C**

conformer,shape,energy above the lowest (kJ/mol)
1,C1-C2-C4-C5 -52°; C7-C8-C9-C10 178°,0.0
2,C1-C2-C4-C5 168°; C7-C8-C9-C10 71°,5.9
3,C1-C2-C4-C5 22°; C7-C8-C9-C10 61°,10.1
4,C1-C2-C4-C5 -34°; C7-C8-C9-C10 -62°,17.8

**CC(C)[C@H]1CCC[C@@H]1C(C)C**

conformer,shape,energy above the lowest (kJ/mol)
1,C1-C2-C4-C5 -52°; C7-C8-C9-C10 180°,0.0
2,C1-C2-C4-C5 -66°; C7-C8-C9-C10 -66°,3.9
3,C1-C2-C4-C5 179°; C7-C8-C9-C10 66°,5.5
4,C1-C2-C4-C5 -178°; C7-C8-C9-C10 179°,5.8
5,C1-C2-C4-C5 156°; C7-C8-C9-C10 -66°,9.8

**CC(C)[C@H]1CCC[C@@H]1C(F)(F)F**

conformer,shape,energy above the lowest (kJ/mol)
1,C1-C2-C4-C5 56°; C7-C8-C9-F10 -175°,0.0
2,C1-C2-C4-C5 -66°; C7-C8-C9-F10 64°,4.0
3,C1-C2-C4-C5 -80°; C7-C8-C9-F10 -71°,13.3

**CC(C)[C@H]1CCC[C@H]1CN**

conformer,shape,energy above the lowest (kJ/mol)
1,C1-C2-C4-C5 59°; C7-C8-C9-N10 -63°; C8-C9-N10-H28 -65°,0.0
2,C1-C2-C4-C5 55°; C7-C8-C9-N10 58°; C8-C9-N10-H28 -65°,4.9
3,C1-C2-C4-C5 -56°; C7-C8-C9-N10 -175°; C8-C9-N10-H28 179°,9.1
4,C1-C2-C4-C5 -57°; C7-C8-C9-N10 -63°; C8-C9-N10-H28 -56°,10.8
5,C1-C2-C4-C5 38°; C7-C8-C9-N10 -167°; C8-C9-N10-H28 -64°,12.2

**CC(C)[C@H]1CCC[C@@H]1CN**

conformer,shape,energy above the lowest (kJ/mol)
1,C1-C2-C4-C5 55°; C7-C8-C9-N10 68°; C8-C9-N10-H28 66°,0.0
2,C1-C2-C4-C5 57°; C7-C8-C9-N10 -57°; C8-C9-N10-H28 71°,2.9
3,C1-C2-C4-C5 -170°; C7-C8-C9-N10 64°; C8-C9-N10-H28 176°,3.3
4,C1-C2-C4-C5 55°; C7-C8-C9-N10 180°; C8-C9-N10-H28 59°,4.1
5,C1-C2-C4-C5 67°; C7-C8-C9-N10 61°; C8-C9-N10-H28 64°,5.2